Geometry (calculated, isolated molecules, Å, at the energy minimum)

19
C6H8BrNO3
O -1.2332 0.6210 -2.2639
O -0.7589 0.1794 1.1063
Br 3.0227 -1.4158 -1.1028
C 1.6134 -0.3446 -0.3088
C -0.7766 -0.9576 0.2760
C -0.2104 0.5020 -1.6423
H -2.7288 0.0195 1.7219
O 2.7507 1.8206 -0.3996
H 0.2517 -1.5774 -1.4944
C 1.8365 1.1083 -0.7111
H -0.5034 -1.8546 0.8438
H -1.5342 -0.7746 2.7746
C -1.7208 0.0939 2.1370
H -1.7698 -1.1054 -0.1601
C 0.2271 -0.7131 -0.8337
N 0.7720 1.4642 -1.5184
H 1.7183 -0.4492 0.7652
H -1.6399 0.9995 2.7294
H 0.6837 2.3840 -1.9191
SMILES: COC[C@H]1C(=O)NC(=O)[C@@H]1Br

23
C6H12N2O3
H 0.5626 -0.9246 2.5558
H -1.6505 1.6082 -1.1640
H -0.4355 0.5609 -3.0269
H 1.7882 0.3370 0.9691
N -1.5934 -0.4340 -1.3857
H -0.4536 -2.2921 2.0073
H 2.3929 0.8611 -1.4293
O -1.2151 -0.4588 1.6591
H -1.0294 -1.1954 -1.0240
H -1.7466 1.4507 1.2912
C -0.8972 0.8127 -1.1905
C -0.8264 0.8719 1.3546
N 0.5886 -1.3418 0.4753
O 2.4530 -1.1537 -1.4806
H -0.2252 1.2698 2.1817
H -2.4608 -0.4384 -0.8677
C -0.0226 0.9687 0.0590
C -0.0917 -1.3007 1.7501
H 1.3052 -2.0546 0.4265
H 0.4061 1.9741 0.0099
C 1.1298 -0.0367 0.1578
O -0.0249 1.0220 -2.2893
C 2.0465 -0.1063 -1.0393
SMILES: N[C@H](O)[C@H]1COCN[C@H]1C=O

23
C6H12N2O3
C 0.9209 0.3831 1.5201
H -1.1515 1.6899 0.4265
C -2.1120 0.1307 -1.4283
O -2.4931 0.1978 -0.0701
H 0.4235 0.8687 2.3612
N -1.0031 -0.7575 -1.6641
H 2.2229 1.9230 1.4740
H -1.7839 0.6893 1.7496
H -2.9831 -0.2172 -1.9750
C 0.1547 -0.3555 -0.8651
H 2.2853 0.9992 0.1510
H 1.2975 -1.5866 -2.2828
O 2.1455 -1.6671 -0.4615
N 1.6444 1.4212 0.8130
H -1.8237 1.1274 -1.7803
H -1.2875 -1.6940 -1.3965
H 2.0792 -1.1492 1.4000
C -0.1763 -0.2192 0.6250
C 1.2893 -1.2796 -1.2244
H -0.4247 -1.2056 1.0239
C -1.4201 0.6685 0.7247
O 1.7380 -0.6002 2.1170
H 0.4578 0.6328 -1.2380
SMILES: N[C@H](O)[C@H]1COCN[C@@H]1C=O

23
C6H12N2O3
H 0.9884 1.2290 1.3830
H 1.7956 -0.7999 -1.5576
C 0.1030 0.7007 0.9990
N -0.7035 -0.0901 -2.5848
C 0.3571 0.4124 -0.4788
H -1.4207 -0.6006 -3.0809
C 1.6064 -0.4680 -0.5399
O -1.3564 2.5483 0.5369
H -0.6837 -1.3952 -1.0048
H 1.0368 -2.2786 2.1080
H -2.2538 0.8990 -0.7255
H 0.5489 1.3535 -1.0005
C -0.7990 -0.3259 -1.1714
O 1.4329 -1.6404 0.2430
O -2.0737 -0.0378 -0.5989
H 2.4767 0.0932 -0.1783
H -1.5259 1.5064 2.2571
H -0.8082 0.8935 -2.7985
H -0.8404 -1.0259 1.4963
N -0.0165 -0.5140 1.7925
C 1.1573 -1.3272 1.5994
C -1.0319 1.6529 1.2817
H 2.0105 -0.7852 2.0230
SMILES: N[C@H](O)[C@@H]1COCN[C@@H]1C=O